Conformers (computed, gas phase, atoms numbered as in the SMILES, hydrogens last, ±0.1 kcal/mol)

CS(=O)(=O)/C=C\C=N\C=O

conformer,shape,relative energy (kcal/mol)
1,C1-S2-C5-C6 101°; C5-C6-C7-N8 -180°; C7-N8-C9-O10 -58°,0.00
2,C1-S2-C5-C6 93°; C5-C6-C7-N8 -178°; C7-N8-C9-O10 -56°,0.00
3,C1-S2-C5-C6 86°; C5-C6-C7-N8 -176°; C7-N8-C9-O10 -55°,0.04
4,C1-S2-C5-C6 -116°; C5-C6-C7-N8 176°; C7-N8-C9-O10 -57°,0.55
5,C1-S2-C5-C6 180°; C5-C6-C7-N8 180°; C7-N8-C9-O10 180°,2.61

CS(=O)(=O)/C=C/C=N/[N+](=O)[O-]

conformer,shape,relative energy (kcal/mol)
1,C1-S2-C5-C6 117°; C5-C6-C7-N8 -180°; C7-N8-N9-O10 40°,0.00
2,C1-S2-C5-C6 114°; C5-C6-C7-N8 178°; C7-N8-N9-O10 143°,0.05
3,C1-S2-C5-C6 119°; C5-C6-C7-N8 0°; C7-N8-N9-O10 -143°,1.70
4,C1-S2-C5-C6 -119°; C5-C6-C7-N8 -12°; C7-N8-N9-O10 144°,1.75